Calculated isomers of C7H7F3O (gas phase, 298.15 K, ±0.9 kJ/mol)

isomer                          enthalpy above the lowest of these (kJ/mol)
C#C[C@@H]1CC[C@H](C(F)(F)F)O1   3
C#C[C@@H]1CC[C@@H](C(F)(F)F)O1  0